## Conformers (calculated, isolated molecules, atoms numbered as in the SMILES, hydrogens last, ±0.1 kcal/mol)

### NC/C(=N\O)c1ccccc1

conformer: shape | relative energy (kcal/mol)
- 1: H12-N1-C2-C3 -59°; N1-C2-C3-N4 73°; C3-N4-O5-H16 179°; C2-C3-C6-C7 -157° | 0.00
- 2: H12-N1-C2-C3 58°; N1-C2-C3-N4 -73°; C3-N4-O5-H16 -177°; C2-C3-C6-C7 -146° | 0.41
- 3: H12-N1-C2-C3 64°; N1-C2-C3-N4 -112°; C3-N4-O5-H16 -179°; C2-C3-C6-C7 20° | 0.52
- 4: H12-N1-C2-C3 -69°; N1-C2-C3-N4 73°; C3-N4-O5-H16 177°; C2-C3-C6-C7 145° | 1.42
- 5: H12-N1-C2-C3 178°; N1-C2-C3-N4 -121°; C3-N4-O5-H16 -180°; C2-C3-C6-C7 27° | 1.86

### NC/C(CB(O)O)=N/O

- 1: H10-N1-C2-C3 60°; N1-C2-C3-C4 -61°; C2-C3-C4-B5 99°; C3-C4-B5-O6 -120°; C4-B5-O6-H16 -180°; hydrogen bond O7-H···O9 1.96 Å | 0.00
- 2: H10-N1-C2-C3 -171°; N1-C2-C3-C4 60°; C2-C3-C4-B5 101°; C3-C4-B5-O6 55°; C4-B5-O6-H16 1°; hydrogen bond O6-H···O9 1.96 Å | 3.13
- 3: H10-N1-C2-C3 -172°; N1-C2-C3-C4 60°; C2-C3-C4-B5 109°; C3-C4-B5-O6 151°; C4-B5-O6-H16 178° | 6.75
- 4: H10-N1-C2-C3 -169°; N1-C2-C3-C4 49°; C2-C3-C4-B5 -1°; C3-C4-B5-O6 -124°; C4-B5-O6-H16 -177° | 7.31

### NC/C(CB(O)O)=N\O

- 1: H10-N1-C2-C3 60°; N1-C2-C3-C4 -3°; C2-C3-C4-B5 -179°; C3-C4-B5-O6 0°; C4-B5-O6-H16 0°; hydrogen bond O6-H···N8 1.89 Å | 0.00
- 2: H10-N1-C2-C3 -82°; N1-C2-C3-C4 -15°; C2-C3-C4-B5 63°; C3-C4-B5-O6 23°; C4-B5-O6-H16 176° | 2.26
- 3: H10-N1-C2-C3 59°; N1-C2-C3-C4 -2°; C2-C3-C4-B5 178°; C3-C4-B5-O6 1°; C4-B5-O6-H16 0°; hydrogen bond O6-H···N8 1.89 Å | 3.27

### NC/C(CC(=O)O)=N/O

- 1: H10-N1-C2-C3 158°; N1-C2-C3-C4 -67°; C2-C3-C4-C5 96°; C3-C4-C5-O6 131°; C4-C5-O7-H16 2°; hydrogen bond O7-H···N1 1.81 Å | 0.00
- 2: H10-N1-C2-C3 -61°; N1-C2-C3-C4 -45°; C2-C3-C4-C5 98°; C3-C4-C5-O6 -13°; C4-C5-O7-H16 178° | 0.10
- 3: H10-N1-C2-C3 76°; N1-C2-C3-C4 60°; C2-C3-C4-C5 86°; C3-C4-C5-O6 -12°; C4-C5-O7-H16 178° | 0.42
- 4: H10-N1-C2-C3 75°; N1-C2-C3-C4 57°; C2-C3-C4-C5 104°; C3-C4-C5-O6 147°; C4-C5-O7-H16 -179° | 1.03